Computed bond lengths and angles of N[C@@H](B(O)O)[C@@H]1CCCc2c[nH]cc2O[C@H]1[N+](=O)[O-] (gas phase, atoms numbered as in the SMILES, hydrogens last):

| bond | length (Å) |
| --- | --- |
| N1-C2 | 1.473 |
| C2-B3 | 1.594 |
| B3-O4 | 1.362 |
| B3-O5 | 1.359 |
| C2-C6 | 1.547 |
| C6-C7 | 1.539 |
| C7-C8 | 1.527 |
| C8-C9 | 1.527 |
| C9-C10 | 1.501 |
| C10:C11 | 1.377 |
| C11:N12 | 1.369 |
| N12:C13 | 1.365 |
| C13:C14 | 1.372 |
| C14-O15 | 1.383 |
| O15-C16 | 1.388 |
| C16-N17 | 1.536 |
| N17=O18 | 1.215 |
| N17-O19 | 1.228 |
| C16-C6 | 1.524 |
| C14:C10 | 1.422 |

| angle | value (degrees) |
| --- | --- |
| N1-C2-B3 | 118.0 |
| N1-C2-C6 | 110.8 |
| B3-C2-C6 | 113.9 |
| C2-B3-O4 | 116.5 |
| C2-B3-O5 | 124.8 |
| O4-B3-O5 | 118.6 |
| C2-C6-C7 | 108.9 |
| C2-C6-C16 | 112.9 |
| C7-C6-C16 | 109.9 |
| C6-C7-C8 | 119.2 |
| C7-C8-C9 | 115.4 |
| C8-C9-C10 | 115.3 |
| C9-C10-C11 | 126.2 |
| C9-C10-C14 | 128.4 |